**Deprotonation enthalpies (calculated, isolated molecules, 298.15 K, ±0.02 eV)**

**COC(=O)CC[N+](C)(C)[O-]**

ion formed: atom; deprotonation enthalpy (eV)
- COC(=O)[CH-]C[N+](C)(C)[O-]: C; 15.337

**NCC(O)N=O**

- NCC([O-])N=O: O; 15.466
- [NH-]CC(O)N=O: N; 16.087